Geometry, computed (gas phase, Å, at the energy minimum):

N[C@](O)(CB(O)O)CC(=O)O, C4H10BNO5

Rotational constants (GHz): 1.924, 0.611, 0.580

21
N[C@](O)(CB(O)O)CC(=O)O C4H10BNO5
H 0.88 0.99 1.30
H -0.21 -1.15 -1.43
O 0.23 2.39 -2.62
C 0.08 1.17 -2.08
H 1.53 0.09 -0.05
H 0.79 2.28 -3.40
H -2.53 -0.05 0.68
H -0.05 -2.37 0.69
H -1.85 1.16 -1.26
O 2.00 -1.01 2.67
O 0.61 0.19 -2.55
B 1.10 -1.18 1.66
H 2.14 -1.84 3.14
O 0.52 -2.39 1.48
C -0.82 1.19 -0.89
H -0.71 2.13 -0.36
C -0.61 0.02 0.08
N -1.62 0.12 1.09
H -1.48 -0.59 1.80
C 0.77 0.07 0.73
O -0.77 -1.22 -0.64

N[C@](O)(CBr)c1ccccc1, C8H10BrNO

Rotational constants (GHz): 2.152, 0.364, 0.354

21
N[C@](O)(CBr)c1ccccc1 C8H10BrNO
H -0.30 1.94 0.74
H -3.14 0.22 0.04
H -2.19 0.92 -1.10
C 1.16 -0.68 -0.82
H 3.76 1.47 -0.55
H 3.21 -0.78 -1.42
H 2.00 2.83 0.54
N -2.21 0.57 -0.16
Br -3.01 -1.89 1.77
C 2.76 1.08 -0.45
H -2.20 -2.00 -0.73
C 2.45 -0.18 -0.94
C 1.77 1.85 0.16
C 0.48 1.35 0.28
C 0.16 0.08 -0.21
H 0.92 -1.66 -1.21
C -1.24 -0.48 -0.02
H -0.54 -1.81 1.53
O -1.39 -1.53 -0.96
H -1.18 -0.25 2.13
C -1.29 -1.04 1.40